**Computed conformers (isolated molecules, atoms numbered as in the SMILES, hydrogens last, ±0.004 eV)**

**O=C[C@H]1C=C(Oc2ccccc2)C1**

| conformer | shape | relative energy (eV) |
| --- | --- | --- |
| 1 | O1-C2-C3-C4 129°; C4-C5-O6-C7 -3°; C5-O6-C7-C8 -64° | 0.000 |
| 2 | O1-C2-C3-C4 128°; C4-C5-O6-C7 0°; C5-O6-C7-C8 99° | 0.002 |
| 3 | O1-C2-C3-C4 -102°; C4-C5-O6-C7 151°; C5-O6-C7-C8 -37° | 0.071 |
| 4 | O1-C2-C3-C4 128°; C4-C5-O6-C7 -178°; C5-O6-C7-C8 -87° | 0.073 |

**O=[N+]([O-])C1=C[C@H]([C@H]2CO2)C1**

| conformer | shape | relative energy (eV) |
| --- | --- | --- |
| 1 | O1-N2-C4-C5 1°; C5-C6-C7-C8 -20° | 0.000 |
| 2 | O1-N2-C4-C5 1°; C5-C6-C7-C8 105° | 0.006 |
| 3 | O1-N2-C4-C5 -179°; C5-C6-C7-C8 -138° | 0.006 |